Calculated reaction energies (isolated molecules, 298.15 K, ±0.03 eV)

reaction,type,ΔH (eV)
O=C(O)CCCCC(=O)OO + methylamine (CN) = CNC(=O)CCCCC(=O)OO + water (O),condensation of the acid with methylamine,-0.313
O=C(O)CCCCC(=O)OO + methanol (CO) = COC(=O)CCCCC(=O)OO + water (O),esterification with methanol,-0.237
O=C(O)CCCCC(=O)OO + dimethyl sulfide (CSC) = O=C(O)CCCCC(=O)O + dimethyl sulfoxide (CS(C)=O),oxidation of dimethyl sulfide by the hydroperoxide,-2.036
O=C(O)CCCCC(=O)OO = CCCCC(=O)OO + carbon dioxide (O=C=O),loss of carbon dioxide,-0.297
O=C(O)CCCCC(=O)OO + chlorine (ClCl) = O=C(O)CCCC(Cl)C(=O)OO + hydrogen chloride (Cl),chlorination of a saturated carbon,-1.080
O=C(O)CCCCC(=O)OO + methane (C) = CCC(=O)OO + CCCC(=O)O,exchange of groups with methane,0.115
O=C(O)CCCCC(=O)OO + hydrogen ([H][H]) = O=C(O)CCCCC(=O)O + water (O),reduction of the hydroperoxide with hydrogen,-3.359
O=C(O)CCCCC(=O)OO + methane (C) = CCCCCC(=O)O + performic acid (O=COO),exchange of groups with methane,0.475
O=C(O)CCCCCO = CCCCCO + carbon dioxide (O=C=O),loss of carbon dioxide,-0.259
O=C(O)CCCCCO + methane (C) = CCCCC(=O)O + ethanol (CCO),exchange of groups with methane,0.116
O=C(O)CCCCCO + methanol (CO) = COC(=O)CCCCCO + water (O),esterification with methanol,-0.289
O=C(O)CCCCCO + chlorine (ClCl) = O=C(O)CC(Cl)CCCO + hydrogen chloride (Cl),chlorination of a saturated carbon,-1.379
O=C(O)CCCCCO + chlorine (ClCl) = O=C(O)C(Cl)CCCCO + hydrogen chloride (Cl),chlorination of a saturated carbon,-1.094
O=C(O)CCCCCO = O=CCCCCC(=O)O + hydrogen ([H][H]),loss of hydrogen from the alcohol,0.706
O=C(O)CCCCCO + methylamine (CN) = CNC(=O)CCCCCO + water (O),condensation of the acid with methylamine,-0.255
O=C(O)CCCCCO = C=CCCCC(=O)O + water (O),loss of water,0.350
O=C(O)CCCCS = CCCCS + carbon dioxide (O=C=O),loss of carbon dioxide,-0.273
O=C(O)CCCCS + methane (C) = propionic acid (CCC(=O)O) + CCCS,exchange of groups with methane,0.114
O=C(O)CCCCS + methanol (CO) = COC(=O)CCCCS + water (O),esterification with methanol,-0.202
O=C(O)CCCCS + methane (C) = CCCCC(=O)O + methanethiol (CS),exchange of groups with methane,0.159
O=C(O)CCCCS + methylamine (CN) = CNC(=O)CCCCS + water (O),condensation of the acid with methylamine,-0.246
O=C(O)CCCCS + chlorine (ClCl) = O=C(O)CCC(Cl)CS + hydrogen chloride (Cl),chlorination of a saturated carbon,-1.388
O=C(O)CCCCS + chlorine (ClCl) = O=C(O)CCCC(S)Cl + hydrogen chloride (Cl),chlorination of a saturated carbon,-1.208
O=CCCCCC(=O)OO + hydrogen peroxide (OO) = O=C(O)CCCCC(=O)OO + water (O),oxidation of the C(=O)-H group with hydrogen peroxide,-3.850
O=CCCCCC(=O)OO + chlorine (ClCl) = O=CCC(Cl)CCC(=O)OO + hydrogen chloride (Cl),chlorination of a saturated carbon,-1.285
O=CCCCCC(=O)OO + hydrogen ([H][H]) = O=C(CCCCCO)OO,hydrogenation of the C=O bond,-0.709
O=CCCCCC(=O)OO + water (O) = O=C(CCCCC(O)O)OO,hydration of the carbonyl group,-0.316
O=CCCCCC(=O)OO + hydrogen ([H][H]) = O=CCCCCC(=O)O + water (O),reduction of the hydroperoxide with hydrogen,-3.401
O=CCCCCC(=O)OO + methane (C) = peracetic acid (CC(=O)OO) + CCCCC=O,exchange of groups with methane,0.108
O=CCCCCC(=O)OO + hydrogen cyanide (C#N) = N#CC(O)CCCCC(=O)OO,addition of hydrogen cyanide to the carbonyl group,-0.511
O=CCCCCC(=O)OO + dimethyl sulfide (CSC) = O=CCCCCC(=O)O + dimethyl sulfoxide (CS(C)=O),oxidation of dimethyl sulfide by the hydroperoxide,-2.079